Geometry and vibrations, computed (isolated molecules, Å, at the energy minimum)

c1cnc(COc2nnon2)cn1, C6H5N5O2:

18
c1cnc(COc2nnon2)cn1
C -0.3760 -2.1714 -1.9734
C -0.3005 -0.8972 -2.5304
N -0.5154 0.2001 -1.8105
C -0.7933 0.0098 -0.5172
C -1.0224 1.2448 0.3038
O 0.2070 1.9689 0.5200
C 1.0152 1.4461 1.4176
N 2.2441 2.0259 1.6541
N 2.7934 1.3456 2.5532
O 1.9421 0.3158 2.9155
N 0.8013 0.4043 2.1660
C -0.8641 -1.2652 0.0364
N -0.6629 -2.3671 -0.6884
H -0.2039 -3.0508 -2.5792
H -0.0691 -0.7619 -3.5781
H -1.4722 1.0055 1.2664
H -1.6450 1.9438 -0.2439
H -1.0783 -1.3970 1.0883

Frequencies (harmonic, cm-1): 26, 48, 75, 143, 190, 274, 347, 376, 409, 464, 547, 625, 641, 674, 717, 750, 761, 781, 847, 886, 930, 962, 996, 1002, 1032, 1041, 1050, 1074, 1103, 1190, 1202, 1269, 1297, 1341, 1346, 1400, 1444, 1487, 1501, 1511, 1584, 1626, 1635, 3082, 3165, 3181, 3193, 3198
Zero-point energy: 326 kJ/mol
Entropy at 298.15 K (vibrations below 60 cm^-1 counted as 60): 418.3 J/(mol K)
Rotational constants (GHz): 1.819, 0.506, 0.459

c1cnc(CS[C@@]23CCCC[C@@H]2CNCC3)cn1, C14H21N3S:

39
c1cnc(CS[C@@]23CCCC[C@@H]2CNCC3)cn1
C 0.3835 -2.7031 3.0709
C -0.8821 -2.1940 2.8307
N -1.3922 -2.1064 1.5971
C -0.6142 -2.5347 0.6041
C -1.1313 -2.3923 -0.7948
S -0.1437 -1.2948 -1.8483
C -0.2831 0.3860 -1.0891
C -1.7450 0.6545 -0.7229
C -1.9490 1.9857 -0.0039
C -1.0808 2.0420 1.2452
C 0.3859 1.8626 0.8791
C 0.6475 0.5462 0.1369
C 2.1144 0.4422 -0.2717
N 2.4220 1.4406 -1.2924
C 1.6681 1.1892 -2.5151
C 0.1827 1.3273 -2.2124
C 0.6559 -3.0671 0.8582
N 1.1629 -3.1561 2.0814
H 0.7831 -2.7546 4.0742
H -1.5045 -1.8434 3.6431
H -2.1736 -2.0867 -0.7655
H -1.0711 -3.3455 -1.3220
H -2.3493 0.6000 -1.6317
H -2.0955 -0.1295 -0.0486
H -1.7032 2.8237 -0.6602
H -3.0038 2.0891 0.2548
H -1.2248 2.9871 1.7708
H -1.3885 1.2433 1.9280
H 0.7226 2.6989 0.2649
H 1.0049 1.8693 1.7795
H 0.4359 -0.2668 0.8357
H 2.7408 0.6352 0.6003
H 2.3207 -0.5790 -0.6178
H 3.4125 1.4269 -1.4909
H 1.8726 0.1938 -2.9347
H 1.9571 1.9280 -3.2620
H -0.0016 2.3556 -1.9003
H -0.4100 1.1381 -3.1092
H 1.2741 -3.4113 0.0387

Frequencies (harmonic, cm-1): 31, 41, 53, 108, 126, 161, 174, 194, 208, 245, 289, 328, 346, 354, 362, 390, 409, 416, 423, 464, 488, 497, 533, 594, 616, 647, 661, 736, 776, 782, 816, 827, 849, 856, 861, 882, 895, 907, 908, 933, 958, 966, 989, 1004, 1017, 1033, 1036, 1066, 1076, 1083, 1102, 1123, 1135, 1150, 1170, 1175, 1186, 1202, 1212, 1213, 1234, 1247, 1256, 1287, 1292, 1308, 1318, 1331, 1334, 1356, 1356, 1372, 1379, 1387, 1392, 1396, 1429, 1434, 1466, 1475, 1484, 1490, 1498, 1501, 1502, 1508, 1514, 1516, 1578, 1624, 2960, 2977, 3014, 3031, 3033, 3035, 3048, 3056, 3061, 3071, 3073, 3075, 3081, 3087, 3090, 3102, 3132, 3176, 3178, 3198, 3540
Zero-point energy: 893 kJ/mol
Entropy at 298.15 K (vibrations below 60 cm^-1 counted as 60): 521.7 J/(mol K)
Rotational constants (GHz): 0.577, 0.322, 0.300

c1cnc(Cc2ccn[nH]2)cn1, C8H8N4:

20
c1cnc(Cc2ccn[nH]2)cn1
C 1.8550 -0.2176 2.8162
C 1.7877 0.8370 1.9139
N 0.7754 0.9712 1.0578
C -0.1767 0.0331 1.1046
C -1.3215 0.1669 0.1377
C -0.8812 0.1112 -1.2904
C -1.3171 -0.6502 -2.3537
C -0.5200 -0.2352 -3.4395
N 0.3458 0.7072 -3.0838
N 0.0989 0.9045 -1.7771
C -0.0971 -1.0219 2.0123
N 0.9109 -1.1562 2.8725
H 2.6846 -0.3083 3.5036
H 2.5642 1.5893 1.8798
H -2.0458 -0.6275 0.3081
H -1.8254 1.1159 0.3333
H -2.0966 -1.3909 -2.3427
H -0.5369 -0.5834 -4.4577
H 0.6662 1.5338 -1.2362
H -0.8704 -1.7788 2.0415

Frequencies (harmonic, cm-1): 41, 57, 95, 192, 268, 295, 346, 414, 479, 589, 605, 642, 674, 705, 739, 785, 798, 844, 875, 889, 933, 938, 962, 995, 1039, 1039, 1056, 1078, 1125, 1156, 1193, 1215, 1239, 1261, 1311, 1324, 1344, 1384, 1438, 1457, 1478, 1504, 1511, 1580, 1611, 1628, 3044, 3114, 3178, 3181, 3199, 3252, 3269, 3651
Zero-point energy: 413 kJ/mol
Entropy at 298.15 K (vibrations below 60 cm^-1 counted as 60): 403.6 J/(mol K)
Rotational constants (GHz): 2.570, 0.556, 0.500

c1cnc(/N=N/[C@@]23CCCCO[C@@H]2CCCC3)cn1, C14H20N4O:

39
c1cnc(/N=N/[C@@]23CCCCO[C@@H]2CCCC3)cn1
C 3.9934 2.6045 -3.0544
C 2.9321 2.2127 -3.8594
N 1.8220 1.6721 -3.3551
C 1.8107 1.5060 -2.0403
N 0.6073 0.9403 -1.5177
N 0.8045 0.2678 -0.4913
C -0.4274 -0.3525 0.0643
C -0.5018 -1.7128 -0.6560
C -1.6798 -2.6106 -0.2763
C -1.5180 -3.4271 1.0077
C -0.7666 -2.7122 2.1244
O -1.0665 -1.3286 2.2172
C -0.1224 -0.4956 1.5652
C -0.1171 0.8537 2.2664
C -1.4105 1.6263 2.0439
C -1.6483 1.8283 0.5522
C -1.6852 0.4835 -0.1674
C 2.8660 1.9142 -1.2196
N 3.9626 2.4694 -1.7255
H 4.8831 3.0448 -3.4834
H 2.9692 2.3440 -4.9323
H -0.5651 -1.4817 -1.7220
H 0.4451 -2.2417 -0.5093
H -2.5817 -2.0063 -0.2047
H -1.8533 -3.3037 -1.1009
H -0.9793 -4.3545 0.7969
H -2.5086 -3.7167 1.3601
H 0.3121 -2.8323 1.9880
H -1.0251 -3.1556 3.0862
H 0.8737 -0.9450 1.6533
H 0.7237 1.4329 1.8738
H 0.0672 0.6858 3.3276
H -1.3627 2.5866 2.5589
H -2.2432 1.0669 2.4759
H -2.5893 2.3523 0.3815
H -0.8581 2.4573 0.1351
H -1.8358 0.6144 -1.2384
H -2.5314 -0.0817 0.2234
H 2.8043 1.7947 -0.1478

Frequencies (harmonic, cm-1): 21, 42, 55, 70, 99, 121, 141, 189, 226, 234, 260, 282, 299, 331, 353, 384, 404, 411, 423, 455, 506, 526, 564, 577, 587, 621, 635, 706, 762, 771, 777, 808, 833, 864, 867, 883, 887, 913, 940, 950, 962, 979, 993, 1004, 1013, 1015, 1031, 1062, 1075, 1080, 1090, 1127, 1146, 1158, 1168, 1176, 1190, 1195, 1207, 1214, 1253, 1262, 1284, 1293, 1311, 1318, 1319, 1343, 1356, 1368, 1374, 1380, 1388, 1394, 1394, 1402, 1408, 1427, 1435, 1474, 1479, 1490, 1493, 1498, 1502, 1508, 1509, 1518, 1565, 1593, 1617, 2998, 3013, 3020, 3030, 3033, 3036, 3039, 3053, 3059, 3069, 3071, 3081, 3087, 3087, 3093, 3105, 3116, 3182, 3199, 3206
Zero-point energy: 880 kJ/mol
Entropy at 298.15 K (vibrations below 60 cm^-1 counted as 60): 537.2 J/(mol K)
Rotational constants (GHz): 0.757, 0.213, 0.196

c1cnc(/N=N/[C@@]23CCCCO[C@H]2CCCC3)cn1, C14H20N4O:

39
c1cnc(/N=N/[C@@]23CCCCO[C@H]2CCCC3)cn1
C 4.0789 -0.1070 3.4090
C 4.4398 0.7013 2.3400
N 3.6420 0.8817 1.2856
C 2.4724 0.2619 1.3418
N 1.6305 0.4456 0.2019
N 0.4261 0.4353 0.5087
C -0.5012 0.5941 -0.6303
C 0.1667 0.5308 -2.0030
C 0.6674 -0.8286 -2.4923
C -0.4656 -1.8082 -2.7913
C -0.9643 -2.5412 -1.5495
O -0.9134 -1.7684 -0.3633
C -1.5599 -0.5081 -0.4286
C -2.3698 -0.3347 0.8461
C -3.0145 1.0430 0.9234
C -1.9521 2.1305 0.8328
C -1.1496 1.9795 -0.4530
C 2.1080 -0.5728 2.4028
N 2.9140 -0.7614 3.4425
H 4.7430 -0.2417 4.2517
H 5.3949 1.2085 2.3241
H -0.5651 0.9013 -2.7274
H 0.9952 1.2394 -2.0008
H 1.3624 -1.2613 -1.7725
H 1.2329 -0.6535 -3.4090
H -0.1389 -2.5634 -3.5085
H -1.2853 -1.2682 -3.2715
H -0.3246 -3.3977 -1.3416
H -1.9831 -2.9119 -1.7102
H -2.2414 -0.4719 -1.2883
H -1.7032 -0.4825 1.6964
H -3.1204 -1.1253 0.8775
H -3.7254 1.1627 0.0994
H -3.5841 1.1373 1.8482
H -2.4126 3.1191 0.8560
H -1.2875 2.0616 1.6954
H -0.3622 2.7335 -0.5182
H -1.8129 2.1367 -1.3084
H 1.1627 -1.0959 2.3844

Frequencies (harmonic, cm-1): 25, 42, 59, 102, 112, 126, 154, 205, 223, 232, 268, 298, 318, 322, 342, 369, 399, 424, 446, 463, 485, 511, 540, 571, 593, 620, 628, 679, 762, 777, 797, 822, 841, 861, 865, 876, 901, 928, 947, 955, 962, 975, 991, 992, 996, 1026, 1032, 1071, 1076, 1094, 1101, 1110, 1137, 1151, 1172, 1180, 1192, 1197, 1208, 1230, 1235, 1262, 1270, 1289, 1301, 1310, 1318, 1343, 1348, 1361, 1371, 1375, 1387, 1392, 1397, 1402, 1408, 1416, 1426, 1471, 1486, 1489, 1494, 1495, 1501, 1503, 1507, 1515, 1570, 1596, 1618, 2992, 2996, 3015, 3020, 3028, 3031, 3044, 3046, 3052, 3070, 3074, 3080, 3090, 3093, 3096, 3100, 3103, 3181, 3198, 3206
Zero-point energy: 880 kJ/mol
Entropy at 298.15 K (vibrations below 60 cm^-1 counted as 60): 531.1 J/(mol K)
Rotational constants (GHz): 0.584, 0.258, 0.228

c1cnc(/N=N/[C@@H]2CCNC[C@@H]3CCSC[C@@H]3N2)nc1, C13H20N6S:

40
c1cnc(/N=N/[C@@H]2CCNC[C@@H]3CCSC[C@@H]3N2)nc1
C -0.7751 -1.0959 -5.1003
C -1.1404 -1.7586 -3.9386
N -0.6179 -1.4558 -2.7484
C 0.2663 -0.4632 -2.7562
N 0.8111 -0.0665 -1.4940
N 1.3268 -1.0150 -0.8873
C 1.9071 -0.6279 0.4327
C 1.7135 -1.8159 1.3802
C 0.3357 -2.4724 1.4368
N -0.7072 -1.6860 2.0884
C -1.2884 -0.6438 1.2405
C -0.8911 0.7628 1.6792
C -1.3567 1.7889 0.6503
C -1.1576 3.2234 1.1169
S 0.5810 3.6005 1.4380
C 0.8834 2.2595 2.6134
C 0.6036 0.8806 2.0178
N 1.5650 0.6575 0.9527
N 0.6672 0.2732 -3.7862
C 0.1492 -0.0698 -4.9659
H -1.1986 -1.3554 -6.0580
H -1.8711 -2.5566 -3.9515
H 2.9733 -0.6118 0.1721
H 2.0370 -1.5236 2.3792
H 2.4013 -2.5892 1.0354
H 0.0486 -2.7591 0.4167
H 0.4508 -3.3922 2.0116
H -1.4349 -2.3163 2.3872
H -2.3779 -0.7106 1.2778
H -1.0118 -0.8023 0.1934
H -1.4153 0.9613 2.6229
H -0.8179 1.6318 -0.2874
H -2.4196 1.6283 0.4433
H -1.4825 3.9342 0.3585
H -1.7318 3.4156 2.0261
H 1.9308 2.3362 2.8984
H 0.2627 2.4224 3.4963
H 0.7990 0.1480 2.8012
H 1.5018 1.3579 0.2271
H 0.4803 0.5057 -5.8202

Frequencies (harmonic, cm-1): 23, 32, 46, 92, 104, 117, 138, 160, 194, 223, 242, 255, 278, 285, 309, 344, 375, 398, 406, 426, 459, 480, 485, 516, 561, 567, 603, 634, 644, 663, 680, 713, 737, 754, 783, 805, 814, 817, 845, 872, 910, 928, 944, 951, 961, 1003, 1007, 1011, 1025, 1033, 1052, 1071, 1086, 1090, 1094, 1110, 1118, 1139, 1176, 1188, 1209, 1215, 1230, 1239, 1260, 1274, 1293, 1305, 1306, 1310, 1312, 1327, 1335, 1355, 1372, 1384, 1387, 1394, 1403, 1408, 1429, 1443, 1458, 1471, 1473, 1478, 1486, 1491, 1504, 1512, 1536, 1598, 1615, 1621, 2977, 2979, 2988, 3013, 3022, 3032, 3044, 3052, 3065, 3071, 3075, 3078, 3104, 3104, 3119, 3181, 3184, 3224, 3557, 3567
Zero-point energy: 889 kJ/mol
Entropy at 298.15 K (vibrations below 60 cm^-1 counted as 60): 556.6 J/(mol K)
Rotational constants (GHz): 0.462, 0.220, 0.183